Calculated enthalpies of isomers (gas phase, 298.15 K, from a machine-learned potential, ±1.5 kJ/mol)

C4H4N2OS

isomer: enthalpy above the lowest of these (kJ/mol)
- NC(=O)c1ccsn1: 0.0
- O=Cc1c[nH]c(S)n1: 75.7
- N#CCC(=O)/N=C/S: 117.9

C3H4N2O3

- O=C1NC[C@@H]1[N+](=O)[O-]: 0.0
- O=C/C=C\N[N+](=O)[O-]: 56.7